**Calculated heats of reaction (isolated molecules, 298.15 K, machine-learned potential, ±2 kJ/mol)**

reaction	type	reaction enthalpy (kJ/mol)	Gibbs energy of reaction (kJ/mol)
C#CCC1CCC=C1F + Cl -> C#CCC1CCCC1(F)Cl	addition of hydrogen chloride to the C=C bond	-72	-27
COC(=S)CCF + ClCl -> COC(=S)C(Cl)CF + Cl	chlorination of a saturated carbon	-108	-106
N#Cc1conn1 + O -> NC(=O)c1conn1	addition of water to the C≡N bond	-103	-57